Bond lengths and angles of CP(C)[C@@H](O)/C=C\C(=O)CN (computed, isolated molecules, atoms numbered as in the SMILES, hydrogens last):

bond     length (Å)
C1-P2    1.841
P2-C3    1.834
P2-C4    1.883
C4-O5    1.404
C4-C6    1.494
C6=C7    1.346
C7-C8    1.476
C8=O9    1.220
C8-C10   1.520
C10-N11  1.443

angle       value (degrees)
C1-P2-C3    99.2
C1-P2-C4    99.1
C3-P2-C4    96.9
P2-C4-O5    110.1
P2-C4-C6    109.1
O5-C4-C6    116.6
C4-C6-C7    130.5
C6-C7-C8    128.8
C7-C8-O9    125.2
C7-C8-C10   114.7
O9-C8-C10   120.1
C8-C10-N11  116.1